Calculated conformers of Br[C@@H]1CC[C@H]2COCS[C@H]2CC1 (gas phase, atoms numbered as in the SMILES, hydrogens last, from a machine-learned potential, ±0.4 kJ/mol)

conformer: shape | energy above the lowest (kJ/mol)
- 1: C4 on C5 axial; C11 on C10 equatorial | 0.00
- 2: C4 on C5 axial; C11 on C10 equatorial | 7.96
- 3: differs in other angles | 12.23
- 4: differs in other angles | 17.38
- 5: differs in other angles | 18.61